# Electron affinities of radicals (calculated, isolated molecules, 298.15 K, from a machine-learned potential, ±0.5 kcal/mol)

radical                anion                   electron affinity (kcal/mol)
CSC1CC[C](C(N)=O)CC1   CSC1CC[C-](C(N)=O)CC1   34.9
CSC1CCC(C([NH])=O)CC1  CSC1CCC(C([NH-])=O)CC1  69.0